Relaxed molecules, computed positions (Å). Atoms in no particular order

{"atoms": ["H", "O", "H", "H", "H", "C", "C", "H", "C", "H", "O", "C", "H", "F", "H", "N", "H", "H", "C"],
 "positions": [[0.983, 1.573, 0.276], [1.121, 0.86, -0.361], [-0.153, -0.158, -2.249], [-2.144, 0.281, 0.213], [-0.597, 2.51, -1.313], [-1.395, 2.142, -0.682], [1.479, -1.671, 0.989], [-0.661, -1.633, 1.004], [-1.252, 0.839, -0.046], [1.601, -2.206, 1.93], [-1.052, 2.035, 0.712], [0.168, -0.926, 0.962], [-2.385, 2.534, -0.87], [1.522, -2.627, -0.029], [2.317, -0.996, 0.833], [-0.192, -0.768, -1.443], [0.126, -0.308, 1.862], [0.523, -1.476, -1.538], [-0.007, -0.004, -0.248]]}

Bonds of each atom but hydrogen, with their lengths:
O2: H1 0.966, C19 1.425
C6: H5 1.082, C9 1.457, O11 1.440, H13 1.081
C7: H10 1.089, C12 1.508, F14 1.397, H15 1.087
C9: H4 1.084, C6 1.457, O11 1.430, C19 1.517
O11: C6 1.440, C9 1.430
C12: C7 1.508, H8 1.090, H17 1.093, C19 1.531
F14: C7 1.397
N16: H3 1.012, H18 1.011, C19 1.430
C19: O2 1.425, C9 1.517, C12 1.531, N16 1.430

SMILES: N[C@](O)(CCF)[C@@H]1CO1

Atoms in the order of the SMILES: N16, C19, O2, C12, C7, F14, C9, C6, O11

{"atoms": ["H", "O", "C", "H", "H", "C", "H", "H", "C", "H", "C", "C"],
 "positions": [[-2.046, 3.164, 1.209], [1.363, 0.596, 0.282], [-1.712, 2.225, 0.842], [0.331, -2.29, -0.912], [-1.56, -0.858, -0.394], [-1.371, 1.144, 0.418], [1.692, -2.015, 0.192], [1.746, -1.357, -1.439], [1.086, -1.575, -0.599], [0.887, 1.382, 0.581], [-0.873, -0.095, -0.064], [0.454, -0.321, -0.115]]}

Bonds of each atom but hydrogen, with their lengths:
O2: H10 0.966, C12 1.351
C3: H1 1.062, C6 1.210
C6: C3 1.210, C11 1.420
C9: H4 1.086, H7 1.089, H8 1.090, C12 1.485
C11: H5 1.078, C6 1.420, C12 1.347
C12: O2 1.351, C9 1.485, C11 1.347

Double bond: C11=C12
Triple bond: C3#C6

SMILES: C#C/C=C(/C)O

Atoms in the order of the SMILES: C3, C6, C11, C12, C9, O2

{"atoms": ["O", "O", "H", "H", "H", "O", "O", "H", "C", "C"],
 "positions": [[1.115, 0.382, -1.79], [-1.42, -0.728, 1.162], [0.336, 0.956, -1.837], [1.129, -0.184, 1.377], [-2.346, -0.46, 1.093], [-1.216, 0.942, -0.322], [1.501, 0.611, -0.415], [0.876, -1.311, 0.028], [0.749, -0.279, 0.36], [-0.721, 0.071, 0.343]]}

Bonds of each atom but hydrogen, with their lengths:
O1: H3 0.969, O7 1.446
O2: H5 0.966, C10 1.341
O6: C10 1.202
O7: O1 1.446, C9 1.399
C9: H4 1.090, O7 1.399, H8 1.092, C10 1.511
C10: O2 1.341, O6 1.202, C9 1.511

Double bond: O6=C10

SMILES: O=C(O)COO

Atoms in the order of the SMILES: O6, C10, O2, C9, O7, O1

{"atoms": ["C", "C", "O", "H", "H", "H", "H", "H", "C", "H", "H", "C", "O", "H", "H", "H", "H", "O", "C", "C", "C", "H", "C", "C", "C"],
 "positions": [[1.321, -0.635, -1.122], [1.667, -0.686, 0.302], [0.053, -1.237, -1.377], [-4.147, 3.081, 0.138], [1.268, 0.413, -1.437], [2.894, -2.778, -3.376], [3.367, -0.989, -1.799], [-3.312, 3.825, 1.53], [-1.034, -0.571, -0.961], [2.743, -1.753, 3.138], [1.09, -2.685, -2.964], [-3.559, 2.895, 1.034], [-3.48, 0.626, -0.248], [-1.945, -1.084, -1.236], [-0.224, 1.135, 0.045], [1.439, -0.619, 3.498], [-4.123, 2.242, 1.696], [-2.307, 2.297, 0.69], [-2.416, 1.128, 0.028], [-1.089, 0.588, -0.291], [2.321, -0.784, 2.884], [3.053, -0.016, 3.125], [1.971, -0.728, 1.468], [2.355, -1.342, -1.954], [2.095, -2.322, -2.813]]}

Bonds of each atom but hydrogen, with their lengths:
C1: C2 1.466, O3 1.427, H5 1.096, C24 1.504
C2: C1 1.466, C23 1.206
O3: C1 1.427, C9 1.341
C9: O3 1.341, H14 1.081, C20 1.340
C12: H4 1.088, H8 1.083, H17 1.088, O18 1.429
O13: C19 1.208
O18: C12 1.429, C19 1.348
C19: O13 1.208, O18 1.348, C20 1.468
C20: C9 1.340, H15 1.077, C19 1.468
C21: H10 1.087, H16 1.087, H22 1.088, C23 1.460
C23: C2 1.206, C21 1.460
C24: C1 1.504, H7 1.083, C25 1.329
C25: H6 1.079, H11 1.079, C24 1.329

Double bonds: C9=C20, O13=C19, C24=C25
Triple bond: C2#C23

SMILES: C=C[C@H](C#CC)O/C=C/C(=O)OC

Atoms in the order of the SMILES: C25, C24, C1, C2, C23, C21, O3, C9, C20, C19, O13, O18, C12